## Calculated binding of pairs of molecules (isolated molecules, best geometry found, against the relaxed molecules far apart, ±0.4 kJ/mol)

pair: energy gained on contact (kJ/mol)
- N=CCCF with CCO: 21.2

20
N=CCCF and CCO, energy gained on contact 21.2 kJ/mol
N -0.467 -1.583 3.519
C -0.353 -0.363 3.177
C 0.374 0.027 1.931
C 0.912 -1.171 1.188
F 1.602 -0.719 0.052
H -0.991 -1.665 4.387
H -0.774 0.458 3.762
H -0.297 0.597 1.285
H 1.195 0.699 2.193
H 0.115 -1.826 0.847
H 1.615 -1.743 1.786
C -0.485 0.256 -3.396
C -0.353 1.449 -2.471
O -0.319 1.071 -1.104
H -0.534 0.581 -4.435
H -1.387 -0.307 -3.163
H 0.372 -0.409 -3.290
H -1.214 2.107 -2.575
H 0.537 2.030 -2.727
H 0.450 0.510 -0.965